Computed isomers (isolated molecules, 298.15 K):

**C13H20N4O4S (±1.3 kJ/mol)**

{"isomer": "O=Cc1c[nH]c(OCS(=O)(=O)N[C@@H]2CNC[C@@H]3CNC[C@@H]32)c1", "delta_h_relative_to_the_lowest_isomer_listed_kj_per_mol": 11}
{"isomer": "O=Cc1c[nH]c(OCS(=O)(=O)N[C@@H]2CNC[C@H]3CNC[C@H]32)c1", "delta_h_relative_to_the_lowest_isomer_listed_kj_per_mol": 10}
{"isomer": "O=Cc1c[nH]c(OCS(=O)(=O)N[C@@H]2CNC[C@H]3CNC[C@@H]32)c1", "delta_h_relative_to_the_lowest_isomer_listed_kj_per_mol": 7}
{"isomer": "O=Cc1c[nH]c(OCS(=O)(=O)N[C@@H]2CNC[C@@H]3CNC[C@H]32)c1", "delta_h_relative_to_the_lowest_isomer_listed_kj_per_mol": 0}

**C7H12O4S (±0.9 kJ/mol)**

{"isomer": "CS(=O)(=O)C/C=C\\C(=O)CCO", "delta_h_relative_to_the_lowest_isomer_listed_kj_per_mol": 1}
{"isomer": "CS(=O)(=O)C/C=C/C(=O)CCO", "delta_h_relative_to_the_lowest_isomer_listed_kj_per_mol": 0}

**C9H13BO2 (±0.9 kJ/mol)**

{"isomer": "C=C(C)[C@H]1C=C[C@H](B(O)O)C=C1", "delta_h_relative_to_the_lowest_isomer_listed_kj_per_mol": 2}
{"isomer": "C=C(C)[C@H]1C=C[C@@H](B(O)O)C=C1", "delta_h_relative_to_the_lowest_isomer_listed_kj_per_mol": 0}

**C5H5BrO (±0.7 kJ/mol)**

{"isomer": "Br[C@@H]1C=C1[C@H]1CO1", "delta_h_relative_to_the_lowest_isomer_listed_kj_per_mol": 5}
{"isomer": "Br[C@@H]1C=C1[C@@H]1CO1", "delta_h_relative_to_the_lowest_isomer_listed_kj_per_mol": 0}

**C6H7N3O2 (±2 kJ/mol)**

{"isomer": "COc1ccnc(C(N)=O)n1", "delta_h_relative_to_the_lowest_isomer_listed_kj_per_mol": 19}
{"isomer": "NCc1cccnc1[N+](=O)[O-]", "delta_h_relative_to_the_lowest_isomer_listed_kj_per_mol": 343}
{"isomer": "C=C[C@@](O)(C=O)c1nnc[nH]1", "delta_h_relative_to_the_lowest_isomer_listed_kj_per_mol": 188}
{"isomer": "CC(=O)Nc1cnc(O)cn1", "delta_h_relative_to_the_lowest_isomer_listed_kj_per_mol": 0}
{"isomer": "Cc1cc(C(N)=O)nnc1O", "delta_h_relative_to_the_lowest_isomer_listed_kj_per_mol": 39}
{"isomer": "CCc1nccc([N+](=O)[O-])n1", "delta_h_relative_to_the_lowest_isomer_listed_kj_per_mol": 325}
{"isomer": "O/N=C/c1cc(NO)ccn1", "delta_h_relative_to_the_lowest_isomer_listed_kj_per_mol": 359}
{"isomer": "C=C(NO)c1ccnc(O)n1", "delta_h_relative_to_the_lowest_isomer_listed_kj_per_mol": 218}
{"isomer": "CC(=O)N(O)c1ccncn1", "delta_h_relative_to_the_lowest_isomer_listed_kj_per_mol": 166}
{"isomer": "NCc1ccnc([N+](=O)[O-])c1", "delta_h_relative_to_the_lowest_isomer_listed_kj_per_mol": 337}
{"isomer": "COC(=O)Cc1cnncn1", "delta_h_relative_to_the_lowest_isomer_listed_kj_per_mol": 164}
{"isomer": "C=Cc1n[nH]c(C(=O)OC)n1", "delta_h_relative_to_the_lowest_isomer_listed_kj_per_mol": 110}

**C17H18N2O3S (±1.4 kJ/mol)**

{"isomer": "C[C@@H](O[C@H]1Cc2c(/N=C/c3cccs3)ccnc2[C@@H]1C)C(=O)O", "delta_h_relative_to_the_lowest_isomer_listed_kj_per_mol": 8}
{"isomer": "C[C@@H](O[C@@H]1Cc2c(/N=C\\c3cccs3)ccnc2[C@@H]1C)C(=O)O", "delta_h_relative_to_the_lowest_isomer_listed_kj_per_mol": 7}
{"isomer": "C[C@@H](O[C@@H]1Cc2c(/N=C/c3cccs3)ccnc2[C@@H]1C)C(=O)O", "delta_h_relative_to_the_lowest_isomer_listed_kj_per_mol": 0}
{"isomer": "C[C@@H](O[C@H]1Cc2c(/N=C\\c3cccs3)ccnc2[C@@H]1C)C(=O)O", "delta_h_relative_to_the_lowest_isomer_listed_kj_per_mol": 14}

**C10H10Si (±0.9 kJ/mol)**

{"isomer": "C#C/C=C/c1cccc([SiH3])c1", "delta_h_relative_to_the_lowest_isomer_listed_kj_per_mol": 0}
{"isomer": "C#C/C=C\\c1cccc([SiH3])c1", "delta_h_relative_to_the_lowest_isomer_listed_kj_per_mol": 3}

**C8H10O3 (±0.9 kJ/mol)**

{"isomer": "C#CCCOC(=O)/C=C\\OC", "delta_h_relative_to_the_lowest_isomer_listed_kj_per_mol": 22}
{"isomer": "C#CCCOC(=O)/C=C/OC", "delta_h_relative_to_the_lowest_isomer_listed_kj_per_mol": 0}